**Isomers (computed, isolated molecules, 298.15 K)**

**C10H9F3 (±1 kJ/mol)**

isomer: enthalpy above the lowest of these (kJ/mol)
Fc1ccc(C/C=C\C(F)F)cc1: 9.2
Fc1ccc(C/C=C/C(F)F)cc1: 0.0

**C8H12O3 (±0.9 kJ/mol)**

C=CC/C=C\[C@@H](O)CC(=O)O: 4.3
C=CC/C=C/[C@@H](O)CC(=O)O: 0.0

**C6H13NOSi2 (±1.9 kJ/mol)**

C[Si](C)(C)c1cc([SiH3])on1: 0.3
C[Si](C)(C)c1cc([SiH3])no1: 0.0